Geometry (computed, gas phase, Å, at the energy minimum):

**CO[C@@H]1[C@H](C(F)(F)O[C@@H](C)CO)CC[C@@H]1F, C10H17F3O3**

33
CO[C@@H]1[C@H](C(F)(F)O[C@@H](C)CO)CC[C@@H]1F C10H17F3O3
F -0.01 -1.69 -1.56
H -1.45 1.57 -3.22
H 3.06 -0.02 -0.06
O 0.68 0.13 0.94
H 3.70 1.46 0.68
H -2.46 0.48 -1.47
O 2.21 1.78 -0.65
H 1.57 1.72 1.93
C -0.52 0.63 1.26
C -1.71 -1.54 0.74
H -0.73 -1.91 1.02
H -2.53 0.47 0.78
F -0.57 1.98 1.11
C -0.48 1.21 -2.88
H 0.28 1.97 -3.07
H 3.35 0.30 2.99
C -1.50 0.11 -1.08
C -2.12 -2.15 -0.60
H -1.68 -1.45 -2.63
C 2.79 0.96 0.34
H -3.19 -2.01 -0.78
H 1.73 -0.30 3.38
H -0.22 0.30 -3.43
F -0.78 0.44 2.60
H -1.90 -3.21 -0.69
C -1.35 -1.33 -1.60
C 1.86 0.76 1.52
O -0.48 0.99 -1.48
C 2.44 -0.15 2.58
C -1.62 -0.03 0.46
H 1.33 1.41 -0.84
H 2.70 -1.12 2.15
H -2.40 -1.77 1.55

Rotational constants (GHz): 0.682, 0.469, 0.386

**CO[C@@H]1[C@H](C(F)(F)O[C@H](C)CO)CC[C@@H]1F, C10H17F3O3**

33
CO[C@@H]1[C@H](C(F)(F)O[C@H](C)CO)CC[C@@H]1F C10H17F3O3
H -0.35 0.15 2.05
O -1.28 0.18 -0.93
C -2.42 0.45 -1.72
C -1.60 -0.32 0.34
H -2.60 -1.74 2.44
F 1.97 -0.84 1.41
H -2.25 0.41 0.86
H -2.07 0.96 -2.61
H 0.01 -2.71 1.18
C 3.38 1.89 0.32
H 4.25 2.16 -0.26
H 2.66 2.36 -2.33
O 1.18 0.88 0.23
C -2.37 -1.65 0.33
H -3.12 1.09 -1.18
C 0.98 -0.41 0.56
H 2.76 0.28 -0.98
H -3.43 -1.53 0.13
C 1.84 2.09 -1.67
H 3.69 1.23 1.13
H 1.44 3.00 -1.22
C -2.04 -2.26 1.67
H 2.95 2.80 0.75
H -2.92 -0.47 -2.01
O 0.87 1.43 -2.45
H -2.30 -3.32 1.70
C -0.54 -2.00 1.80
C 2.36 1.20 -0.55
F 1.10 -1.23 -0.52
F -1.86 -2.45 -0.68
C -0.36 -0.58 1.24
H 0.24 1.02 -1.84
H -0.18 -2.09 2.82

Rotational constants (GHz): 0.829, 0.418, 0.318